Computed bond strengths of C=Cc1cnc(C=O)cn1 (isolated molecules, 298.15 K, ±0.5 kcal/mol):

bond: radicals formed | bond dissociation enthalpy (kcal/mol)
C-C: vinyl radical, [CH]=C + O=Cc1cn[c]cn1 | 113.8
C-H: [CH]=Cc1cnc(C=O)cn1 + hydrogen atom, [H] | 111.7
C-H: C=Cc1cnc(C=O)[c]n1 + hydrogen atom, [H] | 108.6
C-H: C=Cc1[c]nc(C=O)cn1 + hydrogen atom, [H] | 107.2
C-H: C=[C]c1cnc(C=O)cn1 + hydrogen atom, [H] | 104.3
C-C: C=Cc1cn[c]cn1 + formyl radical, [CH]=O | 93.7
C-H: C=Cc1cnc([C]=O)cn1 + hydrogen atom, [H] | 93.1